Isomers (computed, gas phase, 298.15 K)

**C7H8O2S (±0.02 eV)**

{"isomer": "Cc1ccc(CC(=O)O)s1", "delta_h_relative_to_the_lowest_isomer_listed_ev": 0.000}
{"isomer": "O=C(CO)Cc1cccs1", "delta_h_relative_to_the_lowest_isomer_listed_ev": 0.905}
{"isomer": "C#CCC(=O)SCC(C)=O", "delta_h_relative_to_the_lowest_isomer_listed_ev": 2.209}
{"isomer": "C#CCC(=C=O)C[S@](C)=O", "delta_h_relative_to_the_lowest_isomer_listed_ev": 3.950}

**C8H11NO2S (±0.02 eV)**

{"isomer": "CCc1cc(S(C)(=O)=O)ccn1", "delta_h_relative_to_the_lowest_isomer_listed_ev": 0.000}
{"isomer": "CCc1ccnc(S(C)(=O)=O)c1", "delta_h_relative_to_the_lowest_isomer_listed_ev": 0.005}

**C4H6ClFO (±0.014 eV)**

{"isomer": "F[C@H]1C[C@H](Cl)CO1", "delta_h_relative_to_the_lowest_isomer_listed_ev": 0.000}
{"isomer": "CO[C@H]1C[C@@]1(F)Cl", "delta_h_relative_to_the_lowest_isomer_listed_ev": 1.654}

**C13H14N2O3S (±0.04 eV)**

{"isomer": "CC(=O)NCc1snc2cc([C@H](C=O)CO)ccc12", "delta_h_relative_to_the_lowest_isomer_listed_ev": 0.000}
{"isomer": "CSc1nocc1OCCC(=O)Nc1ccccc1", "delta_h_relative_to_the_lowest_isomer_listed_ev": 1.625}
{"isomer": "CS(=O)(=O)c1cncn1COc1ccc2c(c1)CC2", "delta_h_relative_to_the_lowest_isomer_listed_ev": 1.963}
{"isomer": "C#C[C@]1(C(=O)N[C@@H]2SCCc3conc32)CCCO1", "delta_h_relative_to_the_lowest_isomer_listed_ev": 3.132}

**C9H15F (±0.02 eV)**

{"isomer": "F[C@]12CCCC[C@H]1CCC2", "delta_h_relative_to_the_lowest_isomer_listed_ev": 0.000}
{"isomer": "FC1C[C@H]2CCCC[C@@H]2C1", "delta_h_relative_to_the_lowest_isomer_listed_ev": 0.157}
{"isomer": "FC[C@H]1C[C@@H]2CCC[C@H]1C2", "delta_h_relative_to_the_lowest_isomer_listed_ev": 0.357}
{"isomer": "F[C@@H]1CC[C@@H](C2CC2)CC1", "delta_h_relative_to_the_lowest_isomer_listed_ev": 1.016}
{"isomer": "F[C@H]1CC[C@@H](C2CCC2)C1", "delta_h_relative_to_the_lowest_isomer_listed_ev": 1.196}
{"isomer": "C=C(C)C[C@H](F)C1CCC1", "delta_h_relative_to_the_lowest_isomer_listed_ev": 1.717}
{"isomer": "CC(C)(C)/C=C(\\F)C1CC1", "delta_h_relative_to_the_lowest_isomer_listed_ev": 1.788}
{"isomer": "C=CC[C@H](F)CC1CCC1", "delta_h_relative_to_the_lowest_isomer_listed_ev": 1.860}
{"isomer": "CC(C)/C=C/[C@H]1C[C@@H]1CF", "delta_h_relative_to_the_lowest_isomer_listed_ev": 1.875}
{"isomer": "CC(C)(C)[C@H]1C=C(CF)C1", "delta_h_relative_to_the_lowest_isomer_listed_ev": 1.901}
{"isomer": "CC(C)(C)/C(=C\\F)C1CC1", "delta_h_relative_to_the_lowest_isomer_listed_ev": 1.986}
{"isomer": "C#CC[C@H](F)CC(C)(C)C", "delta_h_relative_to_the_lowest_isomer_listed_ev": 2.015}

**C15H16N2O4S (±0.014 eV)**

{"isomer": "C=C[C@]1(Oc2ccc3conc3c2)C[C@H](O)SC[C@@H]1C(N)=O", "delta_h_relative_to_the_lowest_isomer_listed_ev": 0.000}
{"isomer": "C=C[C@]1(Oc2ccc3conc3c2)C[C@H](O)SC[C@H]1C(N)=O", "delta_h_relative_to_the_lowest_isomer_listed_ev": 0.051}
{"isomer": "C=C[C@]1(Oc2ccc3conc3c2)C[C@@H](O)SC[C@H]1C(N)=O", "delta_h_relative_to_the_lowest_isomer_listed_ev": 0.080}
{"isomer": "C=C[C@]1(Oc2ccc3conc3c2)C[C@@H](O)SC[C@@H]1C(N)=O", "delta_h_relative_to_the_lowest_isomer_listed_ev": 0.085}

**C7H14N2O (±0.009 eV)**

{"isomer": "C=C[C@]1(N)N[C@@H](C)C[C@H]1O", "delta_h_relative_to_the_lowest_isomer_listed_ev": 0.000}
{"isomer": "C=C[C@]1(N)N[C@H](C)C[C@H]1O", "delta_h_relative_to_the_lowest_isomer_listed_ev": 0.028}
{"isomer": "C=C[C@]1(N)N[C@@H](C)C[C@@H]1O", "delta_h_relative_to_the_lowest_isomer_listed_ev": 0.053}
{"isomer": "C=C[C@]1(N)N[C@H](C)C[C@@H]1O", "delta_h_relative_to_the_lowest_isomer_listed_ev": 0.074}

**C11H12O (±0.01 eV)**

{"isomer": "C#C[C@H]1CC[C@H](c2ccco2)C1", "delta_h_relative_to_the_lowest_isomer_listed_ev": 0.000}
{"isomer": "C#C[C@H]1CC[C@@H](c2ccco2)C1", "delta_h_relative_to_the_lowest_isomer_listed_ev": 0.007}